Distorted molecules, calculated positions (bohr) and forces (hartree/bohr, ±0.00018). Atoms in the order of the SMILES, hydrogens last

C=CC/C=N/Cc1ccc(C(F)(F)F)cc1

Energy above the relaxed shape: 0.2460 hartree

Positions:
C1 -7.667 5.949 -1.362
C2 -6.534 3.823 -1.028
C3 -6.399 1.569 -2.653
C4 -3.368 1.054 -3.291
N5 -2.626 -0.916 -2.724
C6 0.411 -1.439 -3.162
C7 1.858 -1.896 -0.852
C8 4.136 -2.746 -1.160
C9 5.778 -2.884 1.217
C10 5.139 -2.133 3.247
C11 6.691 -2.563 5.346
F12 9.120 -1.735 4.665
F13 6.956 -4.715 6.365
F14 6.367 -0.721 7.309
C15 2.607 -1.170 3.244
C16 1.047 -0.852 1.297
H17 -7.629 7.560 -0.047
H18 -8.269 6.580 -3.286
H19 -5.693 3.373 0.863
H20 -7.327 1.963 -4.419
H21 -6.949 -0.208 -1.812
H22 -2.383 2.215 -4.588
H23 0.149 -2.996 -4.272
H24 0.620 0.418 -4.659
H25 4.822 -3.598 -2.617
H26 7.580 -3.904 0.651
H27 2.036 0.001 5.424
H28 -0.638 0.216 1.709

Forces:
C1 -0.0156 0.0771 -0.0361
C2 0.0233 -0.0617 0.0577
C3 0.0583 0.0121 -0.0302
C4 -0.1346 0.1396 -0.0466
N5 0.1246 -0.1872 0.0854
C6 -0.0946 0.0842 -0.0512
C7 -0.0490 0.0359 -0.0857
C8 0.0583 0.0050 0.1502
C9 0.0852 -0.1130 -0.3120
C10 -0.1394 0.0639 0.1519
C11 0.0910 0.1104 0.0734
F12 -0.0093 -0.0243 -0.0082
F13 -0.0116 -0.0369 0.0096
F14 -0.0239 -0.0359 -0.0191
C15 0.0027 0.0663 0.1489
C16 -0.0138 0.0181 0.0668
H17 0.0005 -0.0158 -0.0006
H18 -0.0039 -0.0133 0.0166
H19 -0.0080 0.0112 -0.0133
H20 -0.0072 -0.0047 -0.0095
H21 -0.0063 0.0014 0.0040
H22 0.0114 0.0341 -0.0079
H23 0.0101 -0.0442 -0.0330
H24 0.0224 -0.0494 0.0465
H25 0.0379 -0.0438 -0.0939
H26 -0.0182 0.0179 0.0212
H27 0.0145 -0.0417 -0.0709
H28 -0.0050 -0.0054 -0.0137

CS[C@@](N)(C#N)Cc1ccc(N)cc1

Energy above the relaxed shape: 0.0656 hartree

Positions:
C1 2.126 -5.603 5.401
S2 3.320 -5.621 2.047
C3 1.354 -3.350 0.418
N4 1.894 -3.624 -2.079
C5 -1.288 -3.940 1.235
N6 -3.264 -4.390 1.842
C7 2.061 -0.779 1.260
C8 0.476 1.310 0.048
C9 -1.852 1.957 0.612
C10 -3.374 3.772 -0.852
C11 -2.333 4.858 -2.828
N12 -3.685 6.586 -4.344
C13 0.291 4.259 -3.513
C14 1.536 2.492 -2.253
H15 0.243 -6.135 5.314
H16 2.508 -3.938 6.064
H17 3.295 -6.978 6.390
H18 1.060 -2.429 -3.147
H19 1.305 -5.410 -2.605
H20 1.619 -0.515 3.368
H21 3.985 -0.502 1.003
H22 -2.762 1.133 2.213
H23 -5.378 4.149 -0.142
H24 -5.067 7.357 -3.278
H25 -2.712 7.869 -5.245
H26 0.996 5.204 -5.060
H27 3.515 2.030 -2.567

Forces:
C1 0.0260 -0.0824 -0.0659
S2 0.0114 -0.0190 0.0206
C3 -0.0194 -0.0023 0.0622
N4 0.0221 -0.0758 -0.0305
C5 0.0881 0.0246 -0.0349
N6 -0.0892 -0.0214 0.0285
C7 -0.0597 0.0475 0.0562
C8 0.0664 -0.0063 -0.0640
C9 -0.0703 0.0298 0.0045
C10 -0.0221 -0.0466 0.0757
C11 0.0425 0.0303 -0.0560
N12 -0.0183 -0.0264 0.0248
C13 -0.0657 0.0087 0.0129
C14 0.0230 -0.0325 0.0559
H15 -0.0352 -0.0073 0.0062
H16 0.0132 0.0979 0.0424
H17 -0.0029 -0.0025 -0.0039
H18 -0.0256 0.0409 -0.0313
H19 0.0099 0.0147 -0.0040
H20 0.0113 -0.0117 -0.0253
H21 0.0356 0.0052 -0.0077
H22 -0.0060 -0.0046 0.0094
H23 0.0320 -0.0039 -0.0150
H24 -0.0011 0.0040 -0.0075
H25 0.0182 0.0185 -0.0117
H26 0.0196 0.0180 -0.0321
H27 -0.0040 0.0025 -0.0095